Conformers, computed (isolated molecules, atoms numbered as in the SMILES, hydrogens last, ±0.4 kJ/mol):

**COc1ccnc(Cl)n1**

| conformer | shape | relative energy (kJ/mol) |
| --- | --- | --- |
| 1 | C1-O2-C3-C4 179° | 0.00 |
| 2 | C1-O2-C3-C4 1° | 17.69 |

14
COc1ccnc(Cl)n1 conformer 1, 0.00 kJ/mol
C -1.565 0.673 1.768
O -0.306 1.060 1.205
C 0.144 0.320 0.195
C 1.367 0.681 -0.386
C 1.791 -0.110 -1.426
N 1.093 -1.171 -1.879
C -0.034 -1.392 -1.242
Cl -0.966 -2.740 -1.786
N -0.564 -0.715 -0.225
H -1.749 1.388 2.561
H -2.348 0.720 1.015
H -1.511 -0.338 2.163
H 1.926 1.530 -0.028
H 2.723 0.093 -1.935

14
COc1ccnc(Cl)n1 conformer 2, 17.69 kJ/mol
C 0.248 0.769 2.270
O -0.757 0.809 1.266
C -0.473 0.239 0.094
C 0.731 -0.405 -0.203
C 0.833 -0.937 -1.475
N -0.139 -0.857 -2.389
C -1.222 -0.219 -1.972
Cl -2.504 -0.091 -3.119
N -1.456 0.332 -0.795
H 0.490 -0.259 2.540
H -0.173 1.280 3.127
H 1.148 1.287 1.940
H 1.541 -0.496 0.501
H 1.732 -1.452 -1.783

**COc1ccnc(OC(F)(F)F)n1**

| conformer | shape | relative energy (kJ/mol) |
| --- | --- | --- |
| 1 | C1-O2-C3-C4 -180°; N6-C7-O8-C9 -1°; C7-O8-C9-F10 -61° | 0.00 |
| 2 | C1-O2-C3-C4 -180°; N6-C7-O8-C9 180°; C7-O8-C9-F10 -180° | 0.75 |
| 3 | C1-O2-C3-C4 0°; N6-C7-O8-C9 -1°; C7-O8-C9-F10 -62° | 17.91 |
| 4 | C1-O2-C3-C4 0°; N6-C7-O8-C9 -179°; C7-O8-C9-F10 180° | 17.93 |

18
COc1ccnc(OC(F)(F)F)n1 conformer 1, 0.00 kJ/mol
C -0.045 1.191 2.937
O -0.873 0.137 2.434
C -0.693 -0.209 1.163
C -1.497 -1.237 0.648
C -1.281 -1.563 -0.666
N -0.358 -0.948 -1.433
C 0.318 -0.011 -0.819
O 1.284 0.680 -1.499
C 1.553 0.376 -2.800
F 1.975 -0.868 -2.958
F 0.515 0.578 -3.598
F 2.525 1.194 -3.171
N 0.220 0.412 0.438
H 1.003 0.912 2.880
H -0.203 2.103 2.367
H -0.355 1.322 3.967
H -2.234 -1.728 1.262
H -1.854 -2.340 -1.151

18
COc1ccnc(OC(F)(F)F)n1 conformer 2, 0.75 kJ/mol
C 2.263 -1.011 -0.847
O 1.603 -1.518 0.320
C 0.462 -0.927 0.658
C -0.213 -1.387 1.794
C -1.386 -0.735 2.095
N -1.879 0.280 1.363
C -1.141 0.599 0.327
O -1.670 1.633 -0.401
C -1.030 2.092 -1.508
F -1.773 3.076 -1.983
F 0.176 2.576 -1.241
F -0.910 1.169 -2.453
N 0.001 0.068 -0.084
H 1.630 -1.130 -1.722
H 2.503 0.042 -0.720
H 3.165 -1.603 -0.939
H 0.176 -2.199 2.384
H -1.974 -1.024 2.956

18
COc1ccnc(OC(F)(F)F)n1 conformer 3, 17.91 kJ/mol
C -2.852 -1.427 1.290
O -1.510 -1.069 1.595
C -0.797 -0.486 0.631
C -1.284 -0.198 -0.650
C -0.392 0.409 -1.510
N 0.865 0.715 -1.172
C 1.183 0.385 0.064
O 2.446 0.651 0.517
C 3.359 1.239 -0.305
F 3.635 0.502 -1.370
F 2.986 2.444 -0.708
F 4.465 1.365 0.408
N 0.445 -0.193 0.992
H -3.442 -0.548 1.032
H -2.886 -2.150 0.476
H -3.245 -1.877 2.193
H -2.287 -0.428 -0.965
H -0.687 0.667 -2.518

18
COc1ccnc(OC(F)(F)F)n1 conformer 4, 17.93 kJ/mol
C 2.991 0.700 -0.401
O 1.671 1.022 0.019
C 0.738 0.082 -0.129
C 0.963 -1.186 -0.666
C -0.143 -2.016 -0.735
N -1.361 -1.661 -0.326
C -1.423 -0.432 0.159
O -2.685 -0.103 0.567
C -2.943 1.131 1.085
F -4.234 1.144 1.370
F -2.269 1.368 2.199
F -2.699 2.107 0.224
N -0.467 0.462 0.287
H 3.386 -0.141 0.168
H 3.015 0.472 -1.467
H 3.583 1.585 -0.205
H 1.927 -1.518 -1.011
H -0.052 -3.016 -1.138

**COc1ccnc([S@](C)=O)n1**

| conformer | shape | relative energy (kJ/mol) |
| --- | --- | --- |
| 1 | C1-O2-C3-C4 -179°; N6-C7-S8-C9 -65° | 0.00 |
| 2 | C1-O2-C3-C4 179°; N6-C7-S8-C9 115° | 5.52 |

19
COc1ccnc([S@](C)=O)n1 conformer 1, 0.00 kJ/mol
C -2.754 -0.032 1.474
O -2.399 0.969 0.509
C -1.140 0.953 0.084
C -0.746 1.920 -0.850
C 0.567 1.872 -1.258
N 1.440 0.957 -0.799
C 0.933 0.102 0.070
S 2.115 -1.091 0.768
C 2.441 -1.899 -0.809
O 1.372 -2.049 1.605
N -0.302 0.038 0.551
H -2.621 -1.026 1.057
H -2.137 0.062 2.363
H -3.796 0.157 1.702
H -1.443 2.658 -1.214
H 0.953 2.586 -1.973
H 2.812 -1.159 -1.513
H 3.191 -2.661 -0.613
H 1.516 -2.357 -1.154

19
COc1ccnc([S@](C)=O)n1 conformer 2, 5.52 kJ/mol
C -0.237 2.595 1.319
O -0.501 2.440 -0.078
C -0.540 1.191 -0.539
C -0.818 1.008 -1.903
C -0.857 -0.291 -2.346
N -0.642 -1.350 -1.535
C -0.386 -1.038 -0.289
S -0.163 -2.404 0.889
C 1.571 -2.022 1.202
O -0.199 -3.680 0.159
N -0.324 0.175 0.278
H 0.745 2.201 1.568
H -0.989 2.078 1.909
H -0.276 3.663 1.497
H -0.998 1.853 -2.548
H -1.068 -0.521 -3.381
H 1.652 -1.009 1.588
H 2.119 -2.145 0.270
H 1.912 -2.744 1.939